**Calculated conformers of CN(CB(O)O)C(=O)CO (isolated molecules, atoms numbered as in the SMILES, hydrogens last, ±0.004 eV)**

| conformer | shape | energy above the lowest (eV) |
| --- | --- | --- |
| 1 | C1-N2-C3-B4 112°; N2-C3-B4-O5 -126°; C3-B4-O5-H16 -177°; C3-B4-O6-H17 2°; C1-N2-C7-O8 -179°; hydrogen bond O6-H···O8 1.84 Å; hydrogen bond O10-H···O8 1.94 Å | 0.000 |
| 2 | C1-N2-C3-B4 -106°; N2-C3-B4-O5 -56°; C3-B4-O5-H16 -2°; C3-B4-O6-H17 178°; C1-N2-C7-O8 173°; hydrogen bond O5-H···O8 1.82 Å | 0.167 |
| 3 | C1-N2-C3-B4 86°; N2-C3-B4-O5 7°; C3-B4-O5-H16 4°; C3-B4-O6-H17 -178°; C1-N2-C7-O8 -178° | 0.342 |
| 4 | C1-N2-C3-B4 -88°; N2-C3-B4-O5 15°; C3-B4-O5-H16 177°; C3-B4-O6-H17 -179°; C1-N2-C7-O8 -7° | 0.446 |